Conformers, calculated (isolated molecules, atoms numbered as in the SMILES, hydrogens last, ±0.1 kcal/mol)

CC(=O)Nc1cnnc(S[C@@H]2[C@H](Br)C[C@@H]2S)c1

| conformer | shape | ΔE (kcal/mol) |
| --- | --- | --- |
| 1 | C1-C2-N4-C5 179°; C2-N4-C5-C6 -180°; N8-C9-S10-C11 -2°; C9-S10-C11-C12 -70°; C14-C15-S16-H28 -49° | 0.00 |
| 2 | C1-C2-N4-C5 -177°; C2-N4-C5-C6 -179°; N8-C9-S10-C11 -1°; C9-S10-C11-C12 -70°; C14-C15-S16-H28 -48° | 0.00 |
| 3 | C1-C2-N4-C5 -178°; C2-N4-C5-C6 -2°; N8-C9-S10-C11 -3°; C9-S10-C11-C12 -70°; C14-C15-S16-H28 -49° | 1.26 |
| 4 | C1-C2-N4-C5 177°; C2-N4-C5-C6 -178°; N8-C9-S10-C11 -5°; C9-S10-C11-C12 -177°; C14-C15-S16-H28 -179° | 1.27 |
| 5 | C1-C2-N4-C5 178°; C2-N4-C5-C6 0°; N8-C9-S10-C11 12°; C9-S10-C11-C12 -179°; C14-C15-S16-H28 -51° | 1.48 |

CC(=O)Nc1cnnc(S[C@H]2[C@H](Br)C[C@@H]2S)c1

| conformer | shape | ΔE (kcal/mol) |
| --- | --- | --- |
| 1 | C1-C2-N4-C5 -177°; C2-N4-C5-C6 179°; N8-C9-S10-C11 1°; C9-S10-C11-C12 -56°; C14-C15-S16-H28 -50° | 0.00 |
| 2 | C1-C2-N4-C5 177°; C2-N4-C5-C6 -179°; N8-C9-S10-C11 11°; C9-S10-C11-C12 178°; C14-C15-S16-H28 -156° | 0.64 |
| 3 | C1-C2-N4-C5 178°; C2-N4-C5-C6 -2°; N8-C9-S10-C11 0°; C9-S10-C11-C12 -56°; C14-C15-S16-H28 -50° | 1.20 |
| 4 | C1-C2-N4-C5 178°; C2-N4-C5-C6 -1°; N8-C9-S10-C11 2°; C9-S10-C11-C12 -57°; C14-C15-S16-H28 175° | 1.58 |
| 5 | C1-C2-N4-C5 178°; C2-N4-C5-C6 1°; N8-C9-S10-C11 13°; C9-S10-C11-C12 175°; C14-C15-S16-H28 -151° | 2.02 |

Nc1ccc(CBB(O)O)cc1

| conformer | shape | ΔE (kcal/mol) |
| --- | --- | --- |
| 1 | H13-N1-C2-C3 26°; C4-C5-C6-B7 78°; C5-C6-B7-B8 86°; C6-B7-B8-O9 -76°; B7-B8-O9-H20 2° | 0.00 |
| 2 | H13-N1-C2-C3 -25°; C4-C5-C6-B7 90°; C5-C6-B7-B8 -90°; C6-B7-B8-O9 -6°; B7-B8-O9-H20 -178° | 0.30 |
| 3 | H13-N1-C2-C3 -158°; C4-C5-C6-B7 -91°; C5-C6-B7-B8 90°; C6-B7-B8-O9 5°; B7-B8-O9-H20 178° | 0.33 |
| 4 | H13-N1-C2-C3 27°; C4-C5-C6-B7 88°; C5-C6-B7-B8 10°; C6-B7-B8-O9 -33°; B7-B8-O9-H20 8° | 2.57 |

Cc1cnc(N(C)C)c(Cl)c1O[C@@H]1CN[C@@H](C(N)=O)[C@H](Br)C1

| conformer | shape | ΔE (kcal/mol) |
| --- | --- | --- |
| 1 | N4-C5-N6-C7 120°; C9-C11-O12-C13 69°; C11-O12-C13-C14 -152°; N15-C16-C17-N18 -129°; C16-C17-N18-H38 -171°; O12 on C13 equatorial; C17 on C16 equatorial; Br21 on C20 equatorial | 0.00 |
| 2 | N4-C5-N6-C7 115°; C9-C11-O12-C13 -73°; C11-O12-C13-C14 -89°; N15-C16-C17-N18 -132°; C16-C17-N18-H38 -171°; O12 on C13 equatorial; C17 on C16 equatorial; Br21 on C20 equatorial | 0.72 |
| 3 | N4-C5-N6-C7 119°; C9-C11-O12-C13 63°; C11-O12-C13-C14 164°; N15-C16-C17-N18 -130°; C16-C17-N18-H38 -171°; O12 on C13 equatorial; C17 on C16 equatorial; Br21 on C20 equatorial | 0.88 |
| 4 | N4-C5-N6-C7 -119°; C9-C11-O12-C13 -107°; C11-O12-C13-C14 -165°; N15-C16-C17-N18 -131°; C16-C17-N18-H38 -16°; O12 on C13 equatorial; C17 on C16 equatorial; Br21 on C20 equatorial | 0.93 |
| 5 | N4-C5-N6-C7 -15°; C9-C11-O12-C13 -73°; C11-O12-C13-C14 -86°; N15-C16-C17-N18 46°; C16-C17-N18-H38 -16°; O12 on C13 equatorial; C17 on C16 equatorial; Br21 on C20 equatorial | 2.77 |

Cc1cnc(N(C)C)c(Cl)c1O[C@@H]1CN[C@H](C(N)=O)[C@@H](Br)C1

| conformer | shape | ΔE (kcal/mol) |
| --- | --- | --- |
| 1 | N4-C5-N6-C7 13°; C9-C11-O12-C13 112°; C11-O12-C13-C14 -86°; N15-C16-C17-N18 30°; C16-C17-N18-H38 179°; O12 on C13 equatorial; C17 on C16 axial; Br21 on C20 axial | 0.00 |
| 2 | N4-C5-N6-C7 15°; C9-C11-O12-C13 73°; C11-O12-C13-C14 -152°; N15-C16-C17-N18 30°; C16-C17-N18-H38 -6°; O12 on C13 equatorial; C17 on C16 axial; Br21 on C20 axial | 0.08 |
| 3 | N4-C5-N6-C7 119°; C9-C11-O12-C13 50°; C11-O12-C13-C14 157°; N15-C16-C17-N18 126°; C16-C17-N18-H38 172°; O12 on C13 axial; C17 on C16 equatorial; Br21 on C20 equatorial | 0.48 |
| 4 | N4-C5-N6-C7 120°; C9-C11-O12-C13 67°; C11-O12-C13-C14 175°; N15-C16-C17-N18 65°; C16-C17-N18-H38 175°; O12 on C13 equatorial; C17 on C16 axial; Br21 on C20 axial | 6.60 |

Cc1cnc(N(C)C)c(Cl)c1O[C@@H]1CN[C@H](C(N)=O)[C@H](Br)C1

| conformer | shape | ΔE (kcal/mol) |
| --- | --- | --- |
| 1 | N4-C5-N6-C7 118°; C9-C11-O12-C13 32°; C11-O12-C13-C14 169°; N15-C16-C17-N18 12°; C16-C17-N18-H38 6°; O12 on C13 axial; C17 on C16 equatorial; Br21 on C20 axial | 0.00 |
| 2 | N4-C5-N6-C7 17°; C9-C11-O12-C13 66°; C11-O12-C13-C14 -135°; N15-C16-C17-N18 13°; C16-C17-N18-H38 4°; O12 on C13 axial; C17 on C16 equatorial; Br21 on C20 axial | 1.14 |
| 3 | N4-C5-N6-C7 -114°; C9-C11-O12-C13 75°; C11-O12-C13-C14 -154°; N15-C16-C17-N18 48°; C16-C17-N18-H38 -19°; O12 on C13 equatorial; C17 on C16 axial; Br21 on C20 equatorial | 2.97 |
| 4 | N4-C5-N6-C7 15°; C9-C11-O12-C13 72°; C11-O12-C13-C14 152°; N15-C16-C17-N18 53°; C16-C17-N18-H38 -20°; O12 on C13 equatorial; C17 on C16 axial; Br21 on C20 equatorial | 3.43 |